# Enthalpies of isomers, calculated (isolated molecules, 298.15 K, ±0.3 kcal/mol)

## C10H20N3O3P

| isomer | relative enthalpy (kcal/mol) |
| --- | --- |
| CP(C)N1CC[C@@H]2[C@@H](/C(=N/O)NO)CO[C@@H]2C1 | 0.0 |
| CP(C)N1CC[C@@H]2[C@@H](C1)OC[C@H]2/C(=N/O)NO | 1.4 |
| CP(C)N1CC[C@@H]2[C@@H](/C(=N\O)NO)CO[C@@H]2C1 | 3.4 |
| CP(C)N1CC[C@@H]2[C@@H](C1)OC[C@H]2/C(=N\O)NO | 4.5 |

## C13H16ClN

| isomer | relative enthalpy (kcal/mol) |
| --- | --- |
| C=C[C@@H](CCl)N/C=C/Cc1ccccc1 | 0.0 |
| C=C[C@@H](CCl)N/C=C\Cc1ccccc1 | 0.3 |